Geometry and vibrations, calculated (isolated molecules, Å, at the energy minimum)

COc1ccc2nc(Br)[nH]c2c1, C8H7BrN2O:

Frequencies (harmonic, cm-1): 72, 99, 138, 195, 247, 253, 282, 293, 377, 416, 424, 442, 498, 541, 630, 634, 670, 760, 774, 818, 832, 846, 964, 967, 971, 1074, 1129, 1158, 1183, 1204, 1237, 1243, 1294, 1338, 1371, 1411, 1476, 1484, 1506, 1516, 1523, 1548, 1634, 1677, 3018, 3084, 3159, 3203, 3218, 3224, 3679
Zero-point energy: 88.3 kcal/mol
Entropy at 298.15 K (vibrations below 60 cm^-1 counted as 60): 422.5 J/(mol K)
Rotational constants (GHz): 2.458, 0.277, 0.250

19
COc1ccc2nc(Br)[nH]c2c1
C 0.031 1.604 0.841
C 0.279 -0.447 -0.499
C -0.693 -2.996 -0.996
O -1.310 -2.208 -0.000
C -1.452 -0.220 1.210
H -1.231 -3.938 -1.011
H -2.284 -0.689 1.715
H 0.789 -1.002 -1.270
H 0.357 -3.181 -0.759
N 1.671 1.666 -0.626
H -0.765 -2.521 -1.976
Br 2.781 4.212 -0.249
H -1.555 1.626 2.304
C -0.798 -0.965 0.206
C 0.666 0.848 -0.150
N 0.634 2.853 0.971
C -1.051 1.058 1.536
H 2.350 1.469 -1.337
C 1.582 2.829 0.091

CCCNC(=O)NCC=O, C6H12N2O2:

Frequencies (harmonic, cm-1): 26, 53, 76, 89, 114, 154, 227, 234, 260, 286, 316, 360, 461, 516, 561, 682, 729, 737, 780, 789, 893, 908, 926, 1016, 1060, 1098, 1123, 1140, 1178, 1220, 1244, 1258, 1293, 1335, 1349, 1372, 1412, 1418, 1419, 1483, 1484, 1500, 1508, 1515, 1516, 1568, 1753, 1782, 2970, 3023, 3031, 3036, 3049, 3056, 3082, 3108, 3120, 3124, 3592, 3624
Zero-point energy: 117.3 kcal/mol
Entropy at 298.15 K (vibrations below 60 cm^-1 counted as 60): 448.2 J/(mol K)
Rotational constants (GHz): 4.454, 0.477, 0.453

22
CCCNC(=O)NCC=O
C 1.841 -1.098 1.109
H -1.964 0.973 -2.521
H 3.752 -0.776 2.080
H 3.557 -2.392 1.407
H 1.884 0.961 1.755
C 3.337 -1.338 1.243
O -4.289 1.553 -0.599
C -3.877 1.052 -1.618
C -2.519 0.433 -1.748
O 0.176 0.150 -1.495
H 2.042 0.741 0.016
C -0.463 0.402 -0.487
H -2.304 0.996 0.227
C 1.530 0.377 0.905
N -1.837 0.457 -0.485
H 1.444 -1.654 0.259
H -4.495 1.028 -2.530
H 3.860 -1.024 0.340
H -2.643 -0.586 -2.127
H -0.471 0.543 1.536
N 0.117 0.658 0.729
H 1.321 -1.455 2.002

OB(O)C[C@H](O)[C@H](O)[SiH3], C3H11BO4Si:

Frequencies (harmonic, cm-1): 46, 68, 81, 130, 151, 177, 258, 280, 291, 322, 338, 431, 470, 496, 517, 544, 605, 646, 685, 763, 785, 804, 844, 932, 954, 960, 963, 1021, 1039, 1049, 1101, 1130, 1162, 1218, 1239, 1286, 1314, 1358, 1384, 1406, 1426, 1458, 1458, 2230, 2261, 2283, 2994, 3005, 3024, 3090, 3729, 3804, 3841, 3852
Zero-point energy: 96.8 kcal/mol
Entropy at 298.15 K (vibrations below 60 cm^-1 counted as 60): 440.5 J/(mol K)
Rotational constants (GHz): 2.486, 0.672, 0.611

20
OB(O)C[C@H](O)[C@H](O)[SiH3]
O 1.429 -1.476 -3.026
H 1.772 -0.040 -0.820
H 0.280 0.716 -1.335
H 0.506 -1.463 0.792
B 0.481 -1.332 -2.057
C 0.704 -0.219 -0.953
H 1.343 0.634 1.614
H -0.346 0.669 3.316
H -1.723 -0.876 1.044
O -0.379 0.012 2.618
C 0.265 0.537 1.438
O -1.327 -0.758 0.175
H 1.172 -2.146 -3.664
H -0.357 3.022 2.274
C 0.071 -0.542 0.388
H -1.888 2.135 0.651
O -0.619 -2.128 -2.086
H -1.212 -1.901 -1.358
H 0.297 2.919 -0.036
Si -0.469 2.237 1.024

OB(O)C[C@H](O)[C@@H](O)[SiH3], C3H11BO4Si:

Frequencies (harmonic, cm-1): 56, 69, 98, 113, 149, 204, 260, 270, 315, 324, 344, 416, 434, 478, 500, 557, 611, 644, 654, 766, 795, 809, 848, 935, 955, 963, 972, 1024, 1037, 1066, 1106, 1134, 1148, 1225, 1249, 1280, 1308, 1349, 1393, 1408, 1423, 1457, 1459, 2244, 2260, 2266, 2994, 3010, 3024, 3081, 3720, 3799, 3847, 3853
Zero-point energy: 96.8 kcal/mol
Entropy at 298.15 K (vibrations below 60 cm^-1 counted as 60): 439.9 J/(mol K)
Rotational constants (GHz): 2.253, 0.713, 0.561

20
OB(O)C[C@H](O)[C@@H](O)[SiH3]
H -2.803 2.553 -2.125
H 1.342 -1.297 -1.585
H -1.705 -0.450 -0.113
O -1.046 1.068 -2.762
Si 0.843 -0.195 2.461
O 0.492 -0.845 -1.606
H 1.584 -1.104 3.360
H 1.566 1.086 2.347
B -1.542 1.229 -1.508
O -2.541 2.134 -1.302
C 0.789 -1.036 0.765
C -1.030 0.401 -0.257
H 1.098 0.717 -0.405
H -0.379 0.368 -2.767
C 0.390 -0.120 -0.376
H -0.508 0.035 3.006
H -1.127 1.022 0.636
H 2.373 -2.186 1.041
O 2.113 -1.500 0.424
H 0.090 -1.881 0.764

FCOc1ccn[nH]1, C4H5FN2O:

Frequencies (harmonic, cm-1): 52, 110, 221, 316, 399, 482, 617, 662, 675, 694, 773, 890, 927, 1030, 1052, 1066, 1114, 1141, 1192, 1255, 1314, 1320, 1378, 1445, 1467, 1528, 1546, 1626, 3073, 3168, 3257, 3288, 3688
Zero-point energy: 61.1 kcal/mol
Entropy at 298.15 K (vibrations below 60 cm^-1 counted as 60): 348.4 J/(mol K)
Rotational constants (GHz): 5.836, 1.369, 1.155

13
FCOc1ccn[nH]1
H 2.504 -0.305 -0.240
H -1.096 1.876 0.350
O 0.390 1.122 -0.838
C 0.190 -1.910 0.964
C 0.414 -0.048 -0.156
N 1.605 -0.635 0.056
H -0.577 2.842 -1.093
H -0.181 -2.764 1.504
F -1.792 1.291 -1.421
C -0.778 1.855 -0.692
C -0.553 -0.839 0.417
N 1.491 -1.794 0.744
H -1.616 -0.691 0.405

OCCc1ccnc2[nH]ccc12, C9H10N2O:

Frequencies (harmonic, cm-1): 50, 92, 138, 208, 229, 254, 303, 360, 438, 460, 487, 503, 570, 602, 623, 660, 694, 737, 810, 838, 843, 878, 881, 909, 931, 969, 1029, 1065, 1090, 1096, 1103, 1139, 1199, 1219, 1240, 1275, 1315, 1338, 1358, 1381, 1388, 1425, 1439, 1454, 1484, 1516, 1541, 1548, 1632, 1640, 3014, 3046, 3099, 3106, 3174, 3190, 3256, 3273, 3684, 3811
Zero-point energy: 113.0 kcal/mol
Entropy at 298.15 K (vibrations below 60 cm^-1 counted as 60): 409.7 J/(mol K)
Rotational constants (GHz): 1.436, 0.872, 0.601

22
OCCc1ccnc2[nH]ccc12
H -1.217 -1.932 1.686
N 0.217 2.526 -1.401
C -1.601 -0.435 -2.050
C -1.408 -1.100 -0.833
H 1.410 3.666 -0.047
H 0.844 -2.781 0.598
C 0.903 -2.057 1.417
C 0.867 2.752 -0.208
C -0.115 0.735 -0.086
H 0.188 3.140 -2.193
H 1.033 -2.607 2.347
C -0.656 -0.528 0.187
C -0.392 -1.249 1.475
H -2.191 -0.901 -2.828
H -1.860 -2.073 -0.691
O 2.052 -1.241 1.287
C 0.691 1.684 0.627
H 1.094 1.586 1.619
N -1.104 0.768 -2.339
C -0.389 1.301 -1.354
H 1.959 -0.716 0.488
H -0.323 -0.538 2.300